Enthalpies of homolysis (computed, gas phase, 298.15 K, ±0.4 kcal/mol)

CC(C[SiH3])CC=O

| bond | radicals formed | enthalpy of homolysis (kcal/mol) |
| --- | --- | --- |
| C-H | [CH2]C(C[SiH3])CC=O + [H] (hydrogen atom) | 102.1 |
| C-H | CC([CH][SiH3])CC=O + [H] (hydrogen atom) | 97.8 |
| C-H | C[C](C[SiH3])CC=O + [H] (hydrogen atom) | 95.3 |
| Si-H | CC(C[SiH2])CC=O + [H] (hydrogen atom) | 92.3 |
| C-H | CC([CH]C=O)C[SiH3] + [H] (hydrogen atom) | 90.7 |
| C-H | CC(C[SiH3])C[C]=O + [H] (hydrogen atom) | 89.1 |
| C-C | [CH3] (methyl radical) + O=CC[CH]C[SiH3] | 86.1 |
| C-Si | [CH2]C(C)CC=O + [SiH3] | 85.5 |
| C-C | C[CH]CC=O + [CH2][SiH3] | 84.7 |
| C-C | [CH2]C(C)C[SiH3] + [CH]=O (formyl radical) | 84.0 |
| C-C | C[CH]C[SiH3] + [CH2]C=O | 79.0 |

CC(Cl)CC=O

| bond | radicals formed | enthalpy of homolysis (kcal/mol) |
| --- | --- | --- |
| C-H | [CH2]C(Cl)CC=O + [H] (hydrogen atom) | 102.2 |
| C-H | C[C](Cl)CC=O + [H] (hydrogen atom) | 96.6 |
| C-H | CC(Cl)[CH]C=O + [H] (hydrogen atom) | 92.1 |
| C-H | CC(Cl)C[C]=O + [H] (hydrogen atom) | 89.5 |
| C-C | [CH3] (methyl radical) + O=CC[CH]Cl | 89.3 |
| C-Cl | C[CH]CC=O + [Cl] (chlorine atom) | 84.5 |
| C-C | [CH2]C(C)Cl + [CH]=O (formyl radical) | 82.7 |
| C-C | C[CH]Cl + [CH2]C=O | 80.6 |